Conformers of O=C[C@@H]1COC[C@@H](CN[C@H]2Cc3cn[nH]c3N2)C1 (calculated, isolated molecules, atoms numbered as in the SMILES, hydrogens last, from a machine-learned potential, ±0.4 kJ/mol)

{"conformer": "1", "shape": "O1-C2-C3-C4 136°; C6-C7-C8-N9 -61°; C7-C8-N9-C10 178°; C8-N9-C10-C11 77°; C2 on C3 axial; C8 on C7 equatorial", "delta_e_kj_per_mol": 0.0}
{"conformer": "2", "shape": "O1-C2-C3-C4 134°; C6-C7-C8-N9 -64°; C7-C8-N9-C10 178°; C8-N9-C10-C11 -63°; C2 on C3 axial; C8 on C7 equatorial", "delta_e_kj_per_mol": 1.1}
{"conformer": "3", "shape": "O1-C2-C3-C4 134°; C6-C7-C8-N9 173°; C7-C8-N9-C10 63°; C8-N9-C10-C11 70°; C2 on C3 axial; C8 on C7 equatorial", "delta_e_kj_per_mol": 3.1}
{"conformer": "4", "shape": "O1-C2-C3-C4 136°; C6-C7-C8-N9 -62°; C7-C8-N9-C10 177°; C8-N9-C10-C11 63°; C2 on C3 axial; C8 on C7 equatorial", "delta_e_kj_per_mol": 3.2}
{"conformer": "5", "shape": "O1-C2-C3-C4 136°; C6-C7-C8-N9 177°; C7-C8-N9-C10 53°; C8-N9-C10-C11 76°; C2 on C3 axial; C8 on C7 equatorial", "delta_e_kj_per_mol": 8.4}